**Conformers of O=[N+]([O-])c1ccc(C[SiH2]c2ccc(Cl)cc2)cc1, calculated (gas phase, atoms numbered as in the SMILES, hydrogens last, ±0.4 kJ/mol)**

conformer: shape, relative energy (kJ/mol)
- 1: O1-N2-C4-C5 -1°; C6-C7-C8-Si9 91°; C7-C8-Si9-C10 -56°; C8-Si9-C10-C11 82°, 0.0
- 2: O1-N2-C4-C5 180°; C6-C7-C8-Si9 89°; C7-C8-Si9-C10 -59°; C8-Si9-C10-C11 85°, 0.1
- 3: O1-N2-C4-C5 178°; C6-C7-C8-Si9 88°; C7-C8-Si9-C10 -55°; C8-Si9-C10-C11 -88°, 0.1
- 4: O1-N2-C4-C5 -180°; C6-C7-C8-Si9 89°; C7-C8-Si9-C10 -180°; C8-Si9-C10-C11 89°, 5.5